Geometry and vibrations, computed (isolated molecules, Å, at the energy minimum)

C=C(C)/C=C\c1cccs1, C9H10S:

20
C=C(C)/C=C\c1cccs1
C -0.629 1.288 0.003
C 1.211 -0.157 -2.752
H 0.203 2.258 -1.626
C -0.892 0.214 0.949
H -0.948 -2.833 2.724
H 2.377 0.533 0.452
C -1.099 -1.855 2.299
H 3.082 -0.604 -0.829
H 1.181 0.646 -3.491
H 0.288 -0.728 -2.864
C -2.046 -0.931 2.631
C 0.269 1.380 -0.991
S -0.056 -1.294 1.061
H -2.582 1.104 1.945
H -1.318 2.116 0.119
C 2.312 0.097 -0.535
C -1.926 0.250 1.856
H -2.795 -1.085 3.391
C 1.313 0.408 -1.365
H 2.055 -0.805 -2.977

Harmonic vibrations (cm^-1): 37, 43, 129, 151, 191, 210, 297, 380, 421, 456, 540, 553, 605, 654, 676, 710, 740, 760, 780, 845, 859, 889, 915, 928, 980, 983, 1029, 1066, 1073, 1098, 1175, 1240, 1280, 1303, 1371, 1410, 1437, 1450, 1479, 1487, 1500, 1555, 1679, 1695, 3030, 3092, 3127, 3134, 3143, 3157, 3206, 3226, 3236, 3252
Zero-point energy: 101.0 kcal/mol
Entropy at 298.15 K (vibrations below 60 cm^-1 counted as 60): 412.5 J/(mol K)
Rotational constants (GHz): 2.530, 0.754, 0.642

CCc1[nH]cc2c(C(=O)N[C@H]3CCCOCC3)ncnc12, C15H20N4O2:

41
CCc1[nH]cc2c(C(=O)N[C@H]3CCCOCC3)ncnc12
C 1.375 2.137 1.871
N -1.669 -0.518 -0.160
C -3.019 -0.258 -0.635
C 0.463 -0.051 0.812
H -1.857 0.447 -3.816
H 6.759 1.944 2.640
H -4.865 -1.337 -0.718
H 5.482 3.067 2.185
C 5.763 2.013 2.207
H -2.400 -2.705 -1.876
H 4.755 1.526 4.054
N 0.784 -1.300 0.566
H -1.244 -1.430 -0.233
H -3.473 0.414 0.095
N 2.589 2.338 2.458
H -3.641 -2.078 0.307
C 4.763 1.187 3.015
C 3.384 1.221 2.457
H -2.389 -2.017 -4.317
C 1.369 0.814 1.459
H -3.664 -0.823 -4.580
C -0.899 0.434 0.388
H -3.965 -3.467 -1.622
H -2.517 1.446 -1.797
C -2.226 -0.262 -3.073
H 5.807 1.658 1.179
C -3.801 -1.566 -0.646
C -3.475 -2.509 -1.794
C 2.026 -1.736 0.959
H 2.237 -2.771 0.729
H 5.069 0.142 3.027
N 2.960 -1.056 1.568
H 0.633 2.908 1.791
C -3.055 -1.305 -3.817
H -4.018 0.674 -2.296
O -1.234 1.600 0.555
O -3.988 -2.003 -3.011
C -2.990 0.481 -1.980
H 2.872 3.218 2.854
H -1.337 -0.720 -2.636
C 2.634 0.242 1.828

Harmonic vibrations (cm^-1): 17, 29, 32, 47, 65, 82, 113, 149, 152, 181, 191, 219, 236, 249, 270, 276, 291, 361, 375, 381, 400, 433, 465, 519, 541, 566, 594, 597, 606, 636, 648, 665, 672, 720, 757, 760, 773, 788, 798, 837, 840, 865, 888, 909, 915, 955, 960, 974, 994, 1012, 1031, 1043, 1069, 1075, 1092, 1121, 1144, 1148, 1161, 1173, 1187, 1214, 1234, 1258, 1259, 1276, 1290, 1310, 1315, 1320, 1360, 1363, 1372, 1374, 1380, 1398, 1405, 1408, 1409, 1415, 1417, 1426, 1460, 1472, 1489, 1490, 1498, 1505, 1507, 1512, 1514, 1520, 1547, 1569, 1604, 1652, 1733, 2997, 3002, 3032, 3036, 3038, 3044, 3045, 3063, 3075, 3082, 3093, 3096, 3098, 3098, 3116, 3128, 3191, 3301, 3581, 3652
Zero-point energy: 217.4 kcal/mol
Entropy at 298.15 K (vibrations below 60 cm^-1 counted as 60): 589.9 J/(mol K)
Rotational constants (GHz): 0.868, 0.129, 0.123

O=C=C/C=C/C1CCC1, C8H10O:

19
O=C=C/C=C/C1CCC1
H -1.899 1.198 0.763
H 0.635 0.307 -3.466
H 0.735 -1.831 -1.165
H -0.671 0.002 3.306
H 0.105 -1.097 0.994
C -1.490 0.347 1.309
C 0.786 -0.651 -2.990
C 0.122 0.125 -0.741
C -0.120 -0.068 0.710
H -1.095 1.708 3.079
C 0.548 -0.840 -1.566
C 1.196 -1.630 -3.775
H -0.067 1.118 -1.141
C -0.745 0.809 2.579
H 0.638 1.898 1.281
C 0.536 0.906 1.723
H -2.255 -0.421 1.400
H 1.485 0.612 2.165
O 1.556 -2.493 -4.464

Harmonic vibrations (cm^-1): 45, 80, 125, 153, 176, 260, 343, 391, 448, 507, 602, 642, 652, 783, 798, 833, 914, 937, 949, 975, 992, 1038, 1066, 1112, 1147, 1194, 1202, 1234, 1255, 1256, 1264, 1283, 1285, 1329, 1349, 1442, 1482, 1491, 1517, 1699, 2177, 3050, 3054, 3059, 3068, 3115, 3118, 3126, 3133, 3156, 3204
Zero-point energy: 99.4 kcal/mol
Entropy at 298.15 K (vibrations below 60 cm^-1 counted as 60): 395.2 J/(mol K)
Rotational constants (GHz): 7.706, 0.519, 0.513